# Tautomeric equilibria (calculated, gas phase, 298.15 K, ±0.6 kcal/mol)

tautomer A: tautomer B; ΔH (A to B) (kcal/mol); ΔG (A to B) (kcal/mol)
- CC(=O)c1cc2ccc(CN)cc2o1: C=C(O)c1cc2ccc(CN)cc2o1; 11.2; 11.6